Reaction enthalpies from bond strengths (computed, isolated molecules, 298.15 K, bond dissociation enthalpies in kcal/mol, from a machine-learned potential, ±0.5 kcal/mol)

NCCC(O)CBr + [H][H] (hydrogen) → CBr (bromomethane) + NCCCO
Broken: C-C in NCCC(O)CBr 85.8, H-H in [H][H] (hydrogen) 104.1
Formed: C-H in CBr (bromomethane) 100.6, C-H in NCCCO 92.9
ΔH = 189.9 - 193.5 = -3.6 kcal/mol

CC(C)(C)CNC(=O)CC(=O)O + F (hydrogen fluoride) → O=C(O)F + CC(=O)NCC(C)(C)C
Broken: C-C in CC(C)(C)CNC(=O)CC(=O)O 90.1, F-H in F (hydrogen fluoride) 136.3
Formed: C-F in O=C(O)F 121.6, C-H in CC(=O)NCC(C)(C)C 98.5
ΔH = 226.4 - 220.1 = 6.3 kcal/mol